# Electron affinities of radicals, computed (isolated molecules, 298.15 K, ±0.6 kcal/mol)

{"radical": "NC(=O)[CH]C(=O)Nc1ccccc1", "anion": "NC(=O)[CH-]C(=O)Nc1ccccc1", "electron_affinity_kcal_per_mol": 60.7}
{"radical": "NC(=O)CC(=O)[N]c1ccccc1", "anion": "NC(=O)CC(=O)[N-]c1ccccc1", "electron_affinity_kcal_per_mol": 73.1}
{"radical": "[NH]C(=O)CC(=O)Nc1ccccc1", "anion": "[NH-]C(=O)CC(=O)Nc1ccccc1", "electron_affinity_kcal_per_mol": 86.3}